# Computed conformers (isolated molecules, atoms numbered as in the SMILES, hydrogens last, ±0.1 kcal/mol)

## CC[C@@H](N)COC(F)(F)F

conformer: shape, ΔE (kcal/mol)
1: C1-C2-C3-N4 63°; C2-C3-N4-H17 177°; C2-C3-C5-O6 176°; C3-C5-O6-C7 179°; C5-O6-C7-F8 179°, 0.00
2: C1-C2-C3-N4 176°; C2-C3-N4-H17 -61°; C2-C3-C5-O6 178°; C3-C5-O6-C7 178°; C5-O6-C7-F8 60°, 0.47
3: C1-C2-C3-N4 180°; C2-C3-N4-H17 62°; C2-C3-C5-O6 -59°; C3-C5-O6-C7 -179°; C5-O6-C7-F8 -60°, 0.72
4: C1-C2-C3-N4 63°; C2-C3-N4-H17 -72°; C2-C3-C5-O6 58°; C3-C5-O6-C7 -178°; C5-O6-C7-F8 -180°, 1.31

## CCOc1nc(N(C)[C@@H]2C[C@@H]3CCNC[C@H]3C2)c(S)s1

1: C1-C2-O3-C4 -80°; C2-O3-C4-N5 -1°; N5-C6-N7-C8 67°; C6-N7-C9-C10 -46°; C6-C18-S19-H43 -2°; C10 on C11 equatorial; C17 on C16 equatorial, 0.00
2: C1-C2-O3-C4 179°; C2-O3-C4-N5 1°; N5-C6-N7-C8 64°; C6-N7-C9-C10 -46°; C6-C18-S19-H43 2°; C10 on C11 equatorial; C17 on C16 equatorial, 0.05
3: C1-C2-O3-C4 180°; C2-O3-C4-N5 -2°; N5-C6-N7-C8 -14°; C6-N7-C9-C10 -94°; C6-C18-S19-H43 105°; C10 on C11 equatorial; C17 on C16 equatorial, 0.43
4: C1-C2-O3-C4 179°; C2-O3-C4-N5 -1°; N5-C6-N7-C8 -22°; C6-N7-C9-C10 -132°; C6-C18-S19-H43 104°; C10 on C11 equatorial; C17 on C16 equatorial, 0.79
5: C1-C2-O3-C4 -81°; C2-O3-C4-N5 1°; N5-C6-N7-C8 31°; C6-N7-C9-C10 -161°; C6-C18-S19-H43 21°; C10 on C11 equatorial; C17 on C16 equatorial, 1.20

## CCOc1nc(N(C)[C@@H]2C[C@H]3CCNC[C@@H]3C2)c(S)s1

1: C1-C2-O3-C4 79°; C2-O3-C4-N5 2°; N5-C6-N7-C8 56°; C6-N7-C9-C10 60°; C6-C18-S19-H43 4°; C10 on C11 equatorial; C17 on C16 equatorial, 0.00
2: C1-C2-O3-C4 -178°; C2-O3-C4-N5 1°; N5-C6-N7-C8 64°; C6-N7-C9-C10 -57°; C6-C18-S19-H43 1°; C10 on C11 equatorial; C17 on C16 equatorial, 0.15
3: C1-C2-O3-C4 178°; C2-O3-C4-N5 1°; N5-C6-N7-C8 56°; C6-N7-C9-C10 60°; C6-C18-S19-H43 4°; C10 on C11 equatorial; C17 on C16 equatorial, 0.28
4: C1-C2-O3-C4 79°; C2-O3-C4-N5 5°; N5-C6-N7-C8 66°; C6-N7-C9-C10 -56°; C6-C18-S19-H43 0°; C10 on C11 equatorial; C17 on C16 equatorial, 0.42
5: C1-C2-O3-C4 79°; C2-O3-C4-N5 4°; N5-C6-N7-C8 84°; C6-N7-C9-C10 -56°; C6-C18-S19-H43 -11°; C10 on C11 equatorial; C17 on C16 equatorial, 0.51

## CCOc1nc(N(C)[C@@H]2C[C@H]3CCNC[C@H]3C2)c(S)s1

1: C1-C2-O3-C4 -81°; C2-O3-C4-N5 -2°; N5-C6-N7-C8 91°; C6-N7-C9-C10 -56°; C6-C18-S19-H43 -16°; C10 on C11 axial; C17 on C16 equatorial, 0.00
2: C1-C2-O3-C4 -177°; C2-O3-C4-N5 1°; N5-C6-N7-C8 121°; C6-N7-C9-C10 74°; C6-C18-S19-H43 -75°; C10 on C11 equatorial; C17 on C16 axial, 0.69
3: C1-C2-O3-C4 -180°; C2-O3-C4-N5 -180°; N5-C6-N7-C8 63°; C6-N7-C9-C10 -59°; C6-C18-S19-H43 1°; C10 on C11 axial; C17 on C16 equatorial, 1.75
4: C1-C2-O3-C4 179°; C2-O3-C4-N5 -1°; N5-C6-N7-C8 72°; C6-N7-C9-C10 -50°; C6-C18-S19-H43 -2°, 2.56
5: C1-C2-O3-C4 79°; C2-O3-C4-N5 5°; N5-C6-N7-C8 70°; C6-N7-C9-C10 -51°; C6-C18-S19-H43 -1°, 2.73